## Calculated enthalpies of isomers (gas phase, 298.15 K)

### C9H20NO3P (±0.2 kcal/mol)

isomer	relative enthalpy (kcal/mol)
COP(=O)(OC)[C@H]1CCC[C@@H]1N(C)C	0.2
COP(=O)(OC)[C@H]1CCC[C@H]1N(C)C	0.0

### C13H22N4OS (±0.3 kcal/mol)

isomer	relative enthalpy (kcal/mol)
CN([C@H](CN)CNc1ccccc1)[C@@H]1SC[C@@H]1NO	3.3
CN([C@H](CN)CNc1ccccc1)[C@H]1SC[C@H]1NO	1.3
CN([C@H](CN)CNc1ccccc1)[C@@H]1SC[C@H]1NO	0.7
CN([C@H](CN)CNc1ccccc1)[C@H]1SC[C@@H]1NO	0.0

### C7H11BO4 (±0.2 kcal/mol)

isomer	relative enthalpy (kcal/mol)
O=C(/C=C/[C@H](O)B(O)O)C1CC1	2.8
O=C(/C=C\[C@H](O)B(O)O)C1CC1	0.0

### C9H18ClN2O2PS (±0.3 kcal/mol)

isomer	relative enthalpy (kcal/mol)
CP(C)O/N=C\NCCCO[C@]1(Cl)C[C@@H]1S	2.6
CP(C)O/N=C/NCCCO[C@]1(Cl)C[C@H]1S	1.9
CP(C)O/N=C/NCCCO[C@]1(Cl)C[C@@H]1S	1.2
CP(C)O/N=C\NCCCO[C@]1(Cl)C[C@H]1S	0.0

### C7H14ClN3O (±0.2 kcal/mol)

isomer	relative enthalpy (kcal/mol)
C=C(CO[C@H]1CNC[C@H]1Cl)NN	1.9
C=C(CO[C@H]1CNC[C@@H]1Cl)NN	0.0

### C15H12N2O4S (±0.9 kcal/mol)

isomer	relative enthalpy (kcal/mol)
C=CCOC(=O)c1cc(C(=O)c2cscn2)ccc1/C=N/O	43.4
C#Cc1cc(NS(=O)(=O)c2ccccn2)cc(C(=O)OC)c1	36.2
O=C(O)c1cc(CCO)ccc1Oc1cnc2csnc2c1	0.0

### C6H11NO3S (±0.2 kcal/mol)

isomer	relative enthalpy (kcal/mol)
O=[N+]([O-])[C@H]1SCC[C@@H]1CCO	1.2
O=[N+]([O-])[C@H]1SCC[C@H]1CCO	0.0

### C8H12O (±0.19 kcal/mol)

isomer	relative enthalpy (kcal/mol)
C=C/C=C\[C@H]1C[C@H]1OC	1.3
C=C/C=C\[C@H]1C[C@@H]1OC	1.1
C=C/C=C/[C@H]1C[C@@H]1OC	0.8
C=C/C=C/[C@H]1C[C@H]1OC	0.0